# Conformers of CO[C@H]1C[C@H](C#N)CN1, computed (gas phase, atoms numbered as in the SMILES, hydrogens last, ±0.4 kJ/mol)

conformer	shape	ΔE (kJ/mol)
1	C1-O2-C3-C4 179°	0.0
2	C1-O2-C3-C4 178°	1.3
3	C1-O2-C3-C4 82°	1.9
4	C1-O2-C3-C4 -61°	6.7
5	C1-O2-C3-C4 170°	10.2